## Reaction thermochemistry (computed, gas phase, 298.15 K, ±0.04 eV)

| reaction | reaction enthalpy (eV) | Gibbs energy of reaction (eV) |
| --- | --- | --- |
| O=C(O)CNC(=O)c1cccc(C(F)(F)F)c1 + methanol, CO -> COC(=O)CNC(=O)c1cccc(C(F)(F)F)c1 + water, O | -0.231 | -0.171 |
| O=C(O)CNC(=O)c1cccc(C(F)(F)F)c1 + methane, C -> acetic acid, CC(=O)O + CNC(=O)c1cccc(C(F)(F)F)c1 | 0.146 | -0.002 |